# Enthalpies of homolysis (calculated, gas phase, 298.15 K, some bonds left out, from a machine-learned potential, ±0.019 eV)

## NN1CCCCC1=O

| bond | radicals formed | enthalpy of homolysis (eV) |
| --- | --- | --- |
| N-N | amino radical ([NH2]) + O=C1CCCC[N]1 | 3.265 |
| N-H | [NH]N1CCCCC1=O + hydrogen atom ([H]) | 3.589 |
| C-H | NN1[CH]CCCC1=O + hydrogen atom ([H]) | 3.965 |
| C-H | NN1C[CH]CCC1=O + hydrogen atom ([H]) | 4.321 |
| C-H | NN1CC[CH]CC1=O + hydrogen atom ([H]) | 4.299 |
| C-H | NN1CCC[CH]C1=O + hydrogen atom ([H]) | 4.067 |

## SC1NC1(S)Br

| bond | radicals formed | enthalpy of homolysis (eV) |
| --- | --- | --- |
| C-S | sulfanyl radical ([SH]) + SC1(Br)[CH]N1 | 3.439 |
| C-S | SC1N[C]1Br + sulfanyl radical ([SH]) | 3.252 |
| C-Br | S[C]1NC1S + bromine atom ([Br]) | 2.893 |
| S-H | [S]C1NC1(S)Br + hydrogen atom ([H]) | 3.715 |
| C-H | S[C]1NC1(S)Br + hydrogen atom ([H]) | 4.324 |
| N-H | SC1[N]C1(S)Br + hydrogen atom ([H]) | 4.143 |
| S-H | [S]C1(Br)NC1S + hydrogen atom ([H]) | 3.684 |

## FC(F)C=CC[SiH3]

| bond | radicals formed | enthalpy of homolysis (eV) |
| --- | --- | --- |
| C-F | fluorine atom ([F]) + F[CH]C=CC[SiH3] | 4.570 |
| C-C | F[CH]F + [CH]=CC[SiH3] | 4.595 |
| C-C | [CH]=CC(F)F + [CH2][SiH3] | 4.359 |
| C-Si | [CH2]C=CC(F)F + [SiH3] | 3.163 |
| C-H | F[C](F)C=CC[SiH3] + hydrogen atom ([H]) | 3.969 |
| C-H | FC(F)[C]=CC[SiH3] + hydrogen atom ([H]) | 4.892 |
| C-H | FC(F)C=[C]C[SiH3] + hydrogen atom ([H]) | 4.664 |
| C-H | FC(F)C=C[CH][SiH3] + hydrogen atom ([H]) | 3.747 |
| Si-H | FC(F)C=CC[SiH2] + hydrogen atom ([H]) | 4.003 |

## C=CCC=CO

| bond | radicals formed | enthalpy of homolysis (eV) |
| --- | --- | --- |
| C-C | vinyl radical ([CH]=C) + [CH2]C=CO | 3.677 |
| C-C | allyl radical ([CH2]C=C) + [CH]=CO | 3.810 |
| C-O | [CH]=CCC=C + hydroxyl radical ([OH]) | 4.769 |
| C-H | [CH]=CCC=CO + hydrogen atom ([H]) | 4.817 |
| C-H | C=[C]CC=CO + hydrogen atom ([H]) | 4.679 |
| C-H | C=C[CH]C=CO + hydrogen atom ([H]) | 3.294 |
| C-H | C=CC[C]=CO + hydrogen atom ([H]) | 4.828 |
| C-H | C=CCC=[C]O + hydrogen atom ([H]) | 4.781 |
| O-H | C=CCC=C[O] + hydrogen atom ([H]) | 3.601 |

## BCO

| bond | radicals formed | enthalpy of homolysis (eV) |
| --- | --- | --- |
| C-B | [BH2] + [CH2]O | 4.240 |
| C-O | B[CH2] + hydroxyl radical ([OH]) | 3.595 |
| B-H | [BH]CO + hydrogen atom ([H]) | 4.511 |
| C-H | B[CH]O + hydrogen atom ([H]) | 3.218 |

## N#Cc1cc(O)[nH]n1

| bond | radicals formed | enthalpy of homolysis (eV) |
| --- | --- | --- |
| C-C | [C]#N + Oc1c[c]n[nH]1 | 5.907 |
| C-O | N#Cc1c[c][nH]n1 + hydroxyl radical ([OH]) | 5.057 |
| C-H | N#Cc1[c]c(O)[nH]n1 + hydrogen atom ([H]) | 5.311 |
| O-H | N#Cc1cc([O])[nH]n1 + hydrogen atom ([H]) | 3.449 |
| N-H | N#CC1=N[N]C(O)=C1 + hydrogen atom ([H]) | 4.175 |